Reaction thermochemistry (calculated, gas phase, 298.15 K, from a machine-learned potential, ±0.6 kcal/mol)

| reaction | reaction enthalpy (kcal/mol) | Gibbs energy of reaction (kcal/mol) |
| --- | --- | --- |
| COC1CCC(C#N)C1 + ClCl -> COC1CC(C#N)CC1Cl + Cl | -30.3 | -29.3 |
| COC1CCC(CO)C1 + ClCl -> COC1CC(Cl)C(CO)C1 + Cl | -30.9 | -29.9 |
| COC1CCC(F)C1 + ClCl -> COC1CC(F)CC1Cl + Cl | -29.0 | -28.6 |
| COC1CCC(OC)C1 + ClCl -> COC1CCC(Cl)(OC)C1 + Cl | -35.0 | -34.4 |